**Proton affinities, calculated (isolated molecules, 298.15 K, from a machine-learned potential, ±0.02 eV)**

**C=CCS(=O)(=O)NCC(=O)OC**

ion formed	atom	proton affinity (eV)
C=CCS(=O)(=O)NCC(=[OH+])OC	O	9.024
C=CCS(=O)(=[OH+])NCC(=O)OC	O	8.906

**c1ccc(OCOCc2ccco2)cc1**

ion formed	atom	proton affinity (eV)
c1ccc([OH+]COCc2ccco2)cc1	O	8.808
c1ccc(OC[OH+]Cc2ccco2)cc1	O	8.588

**CC1CCN(C(C)C)C(=O)C1**

ion formed	atom	proton affinity (eV)
CC1CCN(C(C)C)C(=[OH+])C1	O	9.739